## Geometry, calculated (isolated molecules, Å, at the energy minimum)

19
C7H8O4
C -2.05 -0.95 -1.61
C 2.34 1.58 0.00
O -1.42 -2.85 -0.36
H 2.05 1.97 -0.97
H 3.08 0.81 -0.18
H -0.50 -1.34 1.49
O 0.89 -0.54 -1.05
O -2.46 -1.80 -2.55
O -2.20 0.24 -1.66
C -0.78 -0.75 0.62
H -2.25 -2.69 -2.23
C -1.40 -1.65 -0.41
C 0.72 1.43 1.90
H 2.78 2.37 0.59
H -0.14 1.00 2.39
C 0.46 -0.11 0.00
H -1.49 0.03 0.90
H 1.22 2.23 2.41
C 1.15 1.00 0.71
SMILES: C=C(C)C(=O)CC(=O)C(=O)O

28
C10H16O2
C 2.49 0.81 -0.57
H 0.09 2.23 -0.35
H -0.39 1.52 1.20
H -3.40 0.74 0.14
O 1.76 0.43 1.62
H 4.24 0.95 0.66
C 3.85 0.34 -0.16
H -0.45 -0.70 2.00
H -2.92 -1.13 -1.52
H -1.57 -2.22 -1.25
H -0.11 -1.98 0.84
H -2.99 -2.31 -0.20
C -0.81 0.32 -0.56
H -1.57 -2.05 1.82
H 2.97 1.20 -2.58
H 4.54 0.38 -1.00
O -0.79 0.33 -1.77
C -0.91 -1.38 1.28
H 3.80 -0.69 0.21
C 2.20 1.22 -1.81
C -1.71 -0.64 0.21
C -2.34 -1.63 -0.75
C 1.47 0.81 0.51
H -2.42 0.90 1.61
H -3.50 -0.48 1.41
H 1.21 1.53 -2.10
C 0.05 1.31 0.23
C -2.82 0.19 0.88
SMILES: C=C(C)C(=O)CC(=O)C(C)(C)C

25
C9H14O2
H -0.38 -3.47 -1.09
H 0.20 3.28 2.56
H 1.62 -0.47 -2.18
H 0.05 4.26 1.09
H 1.39 3.12 1.29
H -2.10 -0.05 0.75
C -1.42 2.45 -0.10
O 0.77 0.60 2.00
H -0.18 -3.20 0.65
C 1.36 -1.50 -1.96
C -1.06 -0.33 0.81
H -0.92 -1.13 1.53
H 2.27 -2.10 -1.97
C -0.49 2.21 0.84
C 0.66 -1.63 -0.62
C 0.30 -3.09 -0.32
H 1.32 -1.27 0.18
C 0.33 3.28 1.48
H -1.60 3.46 -0.43
O -1.25 -0.54 -1.56
H -1.98 1.65 -0.57
C -0.19 0.82 1.28
C -0.61 -0.81 -0.57
H 0.70 -1.85 -2.76
H 1.20 -3.70 -0.32
SMILES: C=C(C)C(=O)CC(=O)C(C)C

19
C7H8F2O2
H 0.15 2.24 -1.97
C 2.33 -1.36 1.07
O 0.83 -0.29 -1.18
C -0.83 1.77 -1.98
H -1.60 2.53 -2.11
H -1.17 -1.41 0.87
C -0.22 -0.88 0.87
H -0.20 -0.22 1.73
O 0.71 -3.08 0.93
C -1.06 1.02 -0.70
H -0.85 1.08 -2.82
C 0.89 -1.89 0.96
H -2.21 0.73 1.06
H -2.78 2.07 -0.08
F 2.31 -0.07 1.50
H 2.84 -1.40 0.12
C -0.08 -0.06 -0.40
F 3.00 -2.08 1.99
C -2.07 1.28 0.14
SMILES: C=C(C)C(=O)CC(=O)C(F)F

21
C8H10O3
C -0.95 -0.67 0.31
C -0.49 -0.06 1.63
C 1.17 -0.87 -1.21
H -1.97 -0.38 0.11
H 2.62 -2.30 -0.69
H -0.88 -1.75 0.41
C -1.77 2.14 1.26
C 1.68 -1.83 -0.43
H 2.06 0.69 -2.37
H 1.18 -0.49 -3.32
H -1.60 2.04 0.19
H -1.88 3.14 1.65
H 2.76 -0.92 -2.63
O -0.46 0.80 -1.48
H -1.01 1.36 3.19
H 1.21 -2.14 0.48
C -0.09 -0.17 -0.85
C -1.26 1.10 2.16
O -2.64 1.17 1.83
C 1.84 -0.37 -2.46
O 0.48 -0.47 2.23
SMILES: C=C(C)C(=O)CC(=O)[C@H]1CO1

20
C8H9NO2
C -0.38 0.34 0.24
C -2.20 1.39 -1.16
C -2.09 -1.08 -0.82
H 3.63 -0.10 1.28
H 2.55 1.26 0.92
C 2.68 -0.16 -0.60
H -0.38 -1.35 1.58
C 0.29 -0.87 0.87
H -2.45 2.09 -0.36
N 2.64 -0.47 -1.71
H -2.98 -1.22 -1.42
C 1.55 -0.47 1.61
H -1.49 1.90 -1.81
O 0.06 1.46 0.43
H 0.54 -1.59 0.09
H -3.10 1.16 -1.73
C 2.68 0.18 0.82
H -1.64 -1.97 -0.40
O 1.68 -0.65 2.79
C -1.60 0.14 -0.60
SMILES: C=C(C)C(=O)CC(=O)CC#N